Calculated positions (Å), displacements from the relaxed shape (Å), forces (kcal/mol/Å, ±0.2) and work on the way back, half of force times distance (kcal/mol), a distorted molecule. Atoms in the order of the SMILES, hydrogens last

C[S@](=O)C[C@@H](CC=O)C(=O)O:

21
positions, displacements, forces, work
C 2.290 -1.640 1.496 0.000 0.000 0.000 0.3 -0.4 0.7 0.0
S 0.514 -1.430 1.497 0.000 0.000 0.000 -0.3 0.2 0.3 0.0
O -0.048 -2.573 0.706 0.000 0.000 0.000 -0.3 -0.1 -0.2 0.0
C 0.457 -0.002 0.397 0.000 0.000 0.000 0.0 -0.4 0.9 0.0
C -0.985 0.225 -0.093 0.000 0.000 0.000 0.1 -1.9 1.0 0.0
C -1.382 1.694 -0.111 0.000 0.000 0.000 20.9 0.2 -9.6 0.0
C -0.523 2.547 -1.008 0.000 0.000 0.000 156.4 -47.8 -48.8 0.0
O 0.923 2.152 -1.472 0.333 -0.091 -0.107 -196.0 54.9 63.7 38.5
C -1.224 -0.376 -1.483 0.000 0.000 0.000 0.6 -1.2 -1.1 0.0
O -1.708 0.272 -2.374 0.000 0.000 0.000 -0.7 0.6 0.5 0.0
O -0.882 -1.648 -1.648 0.000 0.000 0.000 -0.7 1.5 0.1 0.0
H 2.621 -1.796 0.471 0.000 0.000 0.000 0.0 0.0 -0.3 0.0
H 2.510 -2.514 2.104 0.000 0.000 0.000 -0.2 0.6 -0.4 0.0
H 2.752 -0.755 1.930 0.000 0.000 0.000 -0.1 -0.1 -0.2 0.0
H 0.817 0.849 0.976 0.000 0.000 0.000 0.1 -0.1 -0.6 0.0
H 1.145 -0.171 -0.429 0.000 0.000 0.000 -0.2 0.7 -0.1 0.0
H -1.670 -0.297 0.583 0.000 0.000 0.000 -0.4 -0.1 0.4 0.0
H -1.316 2.119 0.896 0.000 0.000 0.000 0.8 0.3 0.3 0.0
H -2.417 1.799 -0.432 0.000 0.000 0.000 0.4 1.3 -2.4 0.0
H -0.962 3.513 -1.306 0.000 0.000 0.000 18.8 -8.1 -4.6 0.0
H -0.576 -2.061 -0.807 0.000 0.000 0.000 0.4 -0.2 0.5 0.0

Sum of the work: 38.5 kcal/mol. Energy above the relaxed shape: 58.0 kcal/mol